Bond dissociation enthalpy by substituent, calculated (isolated molecules, 298.15 K, ±0.019 eV):

substituent: molecule, product, bond dissociation enthalpy (eV)
vinyl: C=CCC(N)CC=C, C=C[CH]C(N)CC=C + [H], 3.791
phenyl: C=CCC(N)Cc1ccccc1, C=CCC(N)[CH]c1ccccc1 + [H], 3.929
formyl: C=CCC(N)CC=O, C=CCC(N)[CH]C=O + [H], 3.939
ethynyl: C#CCC(N)CC=C, C#C[CH]C(N)CC=C + [H], 3.949
acetamido: C=CCC(N)CNC(C)=O, C=CCC(N)[CH]NC(C)=O + [H], 4.010
amino: C=CCC(N)CN, C=CCC(N)[CH]N + [H], 4.012
hydroxy: C=CCC(N)CO, C=CCC(N)[CH]O + [H], 4.042
dimethylamino: C=CCC(N)CN(C)C, C=CCC(N)[CH]N(C)C + [H], 4.053
methylthio: C=CCC(N)CSC, C=CCC(N)[CH]SC + [H], 4.060
cyano: C=CCC(N)CC#N, C=CCC(N)[CH]C#N + [H], 4.077
mercapto: C=CCC(N)CS, C=CCC(N)[CH]S + [H], 4.086
acetyl: C=CCC(N)CC(C)=O, C=CCC(N)[CH]C(C)=O + [H], 4.095
carboxy: C=CCC(N)CC(=O)O, C=CCC(N)[CH]C(=O)O + [H], 4.171
methoxycarbonyl: C=CCC(N)CC(=O)OC, C=CCC(N)[CH]C(=O)OC + [H], 4.177
methoxy: C=CCC(N)COC, C=CCC(N)[CH]OC + [H], 4.178
cyclopropyl: C=CCC(N)CC1CC1, C=CCC(N)[CH]C1CC1 + [H], 4.238
nitro: C=CCC(N)C[N+](=O)[O-], C=CCC(N)[CH][N+](=O)[O-] + [H], 4.238
carbamoyl: C=CCC(N)CC(N)=O, C=CCC(N)[CH]C(N)=O + [H], 4.242
chloro: C=CCC(N)CCl, C=CCC(N)[CH]Cl + [H], 4.269
isopropyl: C=CCC(N)CC(C)C, C=CCC(N)[CH]C(C)C + [H], 4.277
tert-butyl: C=CCC(N)CC(C)(C)C, C=CCC(N)[CH]C(C)(C)C + [H], 4.279
methyl: C=CCC(N)CC, C=CCC(N)[CH]C + [H], 4.294
benzyl: C=CCC(N)CCc1ccccc1, C=CCC(N)[CH]Cc1ccccc1 + [H], 4.318
acetoxy: C=CCC(N)COC(C)=O, C=CCC(N)[CH]OC(C)=O + [H], 4.318
bromo: C=CCC(N)CBr, C=CCC(N)[CH]Br + [H], 4.321
fluoro: C=CCC(N)CF, C=CCC(N)[CH]F + [H], 4.337
ethyl: C=CCC(N)CCC, C=CCC(N)[CH]CC + [H], 4.337
aminomethyl: C=CCC(N)CCN, C=CCC(N)[CH]CN + [H], 4.358
hydroxymethyl: C=CCC(N)CCO, C=CCC(N)[CH]CO + [H], 4.379
methylsulfonyl: C=CCC(N)CS(C)(=O)=O, C=CCC(N)[CH]S(C)(=O)=O + [H], 4.385
trifluoromethyl: C=CCC(N)CC(F)(F)F, C=CCC(N)[CH]C(F)(F)F + [H], 4.424
H: C=CCC(C)N, [CH2]C(N)CC=C + [H], 4.453